**Computed reaction enthalpies from bond strengths (isolated molecules, 298.15 K, bond dissociation enthalpies in kJ/mol, from a machine-learned potential, ±2 kJ/mol)**

C#CCC1COC1=O + BrBr -> C#CCBr + O=C1OCC1Br
Broken: C-C in C#CCC1COC1=O 327.7, Br-Br in BrBr 192.5
Formed: C-Br in C#CCBr 236.6, C-Br in O=C1OCC1Br 276.2
ΔH = 520.2 - 512.8 = 7.4 kJ/mol